## Conformers (calculated, isolated molecules, atoms numbered as in the SMILES, hydrogens last, ±0.1 kcal/mol)

### CC(C)/C=C(\O)Cc1ccccc1

conformer	shape	ΔE (kcal/mol)
1	C1-C2-C4-C5 119°; C4-C5-O6-H22 162°; C4-C5-C7-C8 -126°; C5-C7-C8-C9 -117°	0.00
2	C1-C2-C4-C5 -119°; C4-C5-O6-H22 0°; C4-C5-C7-C8 0°; C5-C7-C8-C9 -89°	0.00
3	C1-C2-C4-C5 139°; C4-C5-O6-H22 1°; C4-C5-C7-C8 2°; C5-C7-C8-C9 -96°	0.07
4	C1-C2-C4-C5 -136°; C4-C5-O6-H22 -4°; C4-C5-C7-C8 111°; C5-C7-C8-C9 85°	0.57
5	C1-C2-C4-C5 -106°; C4-C5-O6-H22 -1°; C4-C5-C7-C8 113°; C5-C7-C8-C9 130°	0.71

### CC(C)/C=C(\O)Cc1ccco1

conformer	shape	ΔE (kcal/mol)
1	C1-C2-C4-C5 118°; C4-C5-O6-H21 165°; C4-C5-C7-C8 -125°; C5-C7-C8-C9 108°	0.00
2	C1-C2-C4-C5 135°; C4-C5-O6-H21 0°; C4-C5-C7-C8 -4°; C5-C7-C8-C9 101°	0.53
3	C1-C2-C4-C5 119°; C4-C5-O6-H21 161°; C4-C5-C7-C8 -123°; C5-C7-C8-C9 21°	0.60
4	C1-C2-C4-C5 142°; C4-C5-O6-H21 3°; C4-C5-C7-C8 -111°; C5-C7-C8-C9 -111°	1.03
5	C1-C2-C4-C5 112°; C4-C5-O6-H21 1°; C4-C5-C7-C8 111°; C5-C7-C8-C9 1°	1.33

### CC(C)C/C(O)=C/C(C)(C)C

conformer	shape	ΔE (kcal/mol)
1	C1-C2-C4-C5 176°; C2-C4-C5-O6 -62°; C4-C5-O6-H21 -180°; C5-C7-C8-C9 179°	0.00
2	C1-C2-C4-C5 59°; C2-C4-C5-O6 62°; C4-C5-O6-H21 -2°; C5-C7-C8-C9 -15°	1.52
3	C1-C2-C4-C5 64°; C2-C4-C5-O6 -79°; C4-C5-O6-H21 180°; C5-C7-C8-C9 179°	1.58
4	C1-C2-C4-C5 69°; C2-C4-C5-O6 -169°; C4-C5-O6-H21 3°; C5-C7-C8-C9 -61°	1.67
5	C1-C2-C4-C5 60°; C2-C4-C5-O6 -84°; C4-C5-O6-H21 -3°; C5-C7-C8-C9 -122°	2.51

### CC(C)C/C(O)=C\C(F)(F)F

conformer	shape	ΔE (kcal/mol)
1	C1-C2-C4-C5 -63°; C2-C4-C5-O6 -60°; C4-C5-O6-H21 -180°; C5-C7-C8-F9 -180°	0.00
2	C1-C2-C4-C5 177°; C2-C4-C5-O6 -60°; C4-C5-O6-H21 2°; C5-C7-C8-F9 -59°	1.00
3	C1-C2-C4-C5 -175°; C2-C4-C5-O6 -92°; C4-C5-O6-H21 178°; C5-C7-C8-F9 -17°	1.19
4	C1-C2-C4-C5 59°; C2-C4-C5-O6 -84°; C4-C5-O6-H21 2°; C5-C7-C8-F9 -172°	1.57
5	C1-C2-C4-C5 -53°; C2-C4-C5-O6 -65°; C4-C5-O6-H21 -179°; C5-C7-C8-F9 180°	1.87

### CC(C)C/C(O)=C\C(F)F

conformer	shape	ΔE (kcal/mol)
1	C1-C2-C4-C5 -173°; C2-C4-C5-O6 69°; C4-C5-O6-H20 -178°; C5-C7-C8-F9 115°	0.00
2	C1-C2-C4-C5 172°; C2-C4-C5-O6 -69°; C4-C5-O6-H20 179°; C5-C7-C8-F9 -121°	0.01
3	C1-C2-C4-C5 -57°; C2-C4-C5-O6 98°; C4-C5-O6-H20 -178°; C5-C7-C8-F9 116°	0.67
4	C1-C2-C4-C5 -68°; C2-C4-C5-O6 -85°; C4-C5-O6-H20 179°; C5-C7-C8-F9 -118°	1.15
5	C1-C2-C4-C5 59°; C2-C4-C5-O6 -81°; C4-C5-O6-H20 0°; C5-C7-C8-F9 127°	2.49

### CC(C)C/C(O)=C/C(N)=O

conformer	shape	ΔE (kcal/mol)
1	C1-C2-C4-C5 62°; C2-C4-C5-O6 62°; C4-C5-O6-H20 -180°; C5-C7-C8-N9 -180°; C7-C8-N9-H22 179°; hydrogen bond O6-H···O10 1.65 Å	0.00
2	C1-C2-C4-C5 -180°; C2-C4-C5-O6 95°; C4-C5-O6-H20 -178°; C5-C7-C8-N9 -180°; C7-C8-N9-H22 175°; hydrogen bond O6-H···O10 1.66 Å	1.12
3	C1-C2-C4-C5 -175°; C2-C4-C5-O6 -87°; C4-C5-O6-H20 178°; C5-C7-C8-N9 -180°; C7-C8-N9-H22 179°; hydrogen bond O6-H···O10 1.65 Å	1.13
4	C1-C2-C4-C5 64°; C2-C4-C5-O6 -78°; C4-C5-O6-H20 179°; C5-C7-C8-N9 -180°; C7-C8-N9-H22 -180°; hydrogen bond O6-H···O10 1.65 Å	1.48
5	C1-C2-C4-C5 -65°; C2-C4-C5-O6 180°; C4-C5-O6-H20 -180°; C5-C7-C8-N9 -180°; C7-C8-N9-H22 -178°; hydrogen bond O6-H···O10 1.64 Å	4.39